**Calculated electron affinities of radicals (gas phase, 298.15 K, ±0.5 kcal/mol)**

radical,anion,electron affinity (kcal/mol)
FC1CC2=N[N]N=C2S1,FC1Cc2n[n-]nc2S1,75.4